Acidities (calculated, gas phase, 298.15 K, from a machine-learned potential, ±2 kJ/mol):

CN(C)C1CC(S)C(=O)O1

ion formed,atom,deprotonation enthalpy (kJ/mol)
CN(C)C1CC([S-])C(=O)O1,S,1422
CN(C)C1C[C-](S)C(=O)O1,C,1488

CC(=O)C1CCOCN1

ion formed,atom,deprotonation enthalpy (kJ/mol)
[CH2-]C(=O)C1CCOCN1,C,1506
CC(=O)[C-]1CCOCN1,C,1518
CC(=O)C1CCOC[N-]1,N,1559

OB(O)C=CC1CC1

ion formed,atom,deprotonation enthalpy (kJ/mol)
[O-]B(O)C=CC1CC1,O,1486

CCS(=O)(=O)NCOC

ion formed,atom,deprotonation enthalpy (kJ/mol)
CCS(=O)(=O)[N-]COC,N,1436
C[CH-]S(=O)(=O)NCOC,C,1540

O=C(CO)CC1CC1

ion formed,atom,deprotonation enthalpy (kJ/mol)
O=C([CH-]C1CC1)CO,C,1490
O=C([CH-]O)CC1CC1,C,1506
O=C(C[O-])CC1CC1,O,1538

NC(CS)CCc1ccccc1

ion formed,atom,deprotonation enthalpy (kJ/mol)
NC(C[S-])CCc1ccccc1,S,1450

O=P(O)(O)OCCCl

ion formed,atom,deprotonation enthalpy (kJ/mol)
O=P([O-])(O)OCCCl,O,1350

NS(=O)(=O)CC=O

ion formed,atom,deprotonation enthalpy (kJ/mol)
NS(=O)(=O)[CH-]C=O,C,1398
[NH-]S(=O)(=O)CC=O,N,1406